**Calculated reaction thermochemistry (isolated molecules, 298.15 K, ±0.5 kcal/mol)**

reaction: type; heat of reaction (kcal/mol)
CC(=O)OCBr + ClCl -> O=C(CCl)OCBr + Cl: chlorination of a saturated carbon; -23.8